Heats of reaction (computed, isolated molecules, 298.15 K, ±0.7 kcal/mol)

reaction	type	ΔH (kcal/mol)	ΔG (kcal/mol)
NCc1cc(Cl)cc(N)n1 + O[N+](=O)[O-] ⇌ NCc1cc(Cl)c([N+](=O)[O-])c(N)n1 + O	nitration of the aromatic ring with nitric acid	-24.7	-22.9
NCc1cc(Cl)cc(N)n1 + O[N+](=O)[O-] ⇌ NCc1nc(N)cc(Cl)c1[N+](=O)[O-] + O	nitration of the aromatic ring with nitric acid	-23.7	-21.8
NCc1cc(Cl)cc(N)n1 + ClCl ⇌ NCc1cc(Cl)c(Cl)c(N)n1 + Cl	chlorination of the aromatic ring	-28.5	-27.7
NCc1cc(Cl)cc(N)n1 + ClCl ⇌ Nc1cc(Cl)cc(C(N)Cl)n1 + Cl	chlorination of a saturated carbon	-34.9	-33.8